Electron affinities of radicals, calculated (isolated molecules, 298.15 K, machine-learned potential, ±0.5 kcal/mol):

radical: anion | electron affinity (kcal/mol)
COP(=O)(OC)O[CH]C(C)=O: COP(=O)(OC)O[CH-]C(C)=O | 50.8
COP(=O)(OC)O[CH]C=O: COP(=O)(OC)O[CH-]C=O | 52.3
[CH2]C(=O)COP(=O)(OC)OC: [CH2-]C(=O)COP(=O)(OC)OC | 55.9
COP(=O)(OC)OCB([O])O: COP(=O)(OC)OCB([O-])O | 84.8